A relaxed molecule: calculated positions (Å); atoms in no particular order

atom x y z
C1 -1.626 -1.036 1.250
H2 -4.006 -1.889 -0.845
C3 2.590 1.034 0.333
C4 1.066 1.438 2.117
C5 -0.046 -1.965 -1.209
H6 -0.770 -0.448 1.575
H7 1.272 0.444 2.517
H8 -2.744 1.007 -1.087
H9 -2.932 -3.282 -0.744
C10 0.953 2.754 0.125
H11 1.048 2.722 -0.959
H12 -0.069 3.033 0.377
H13 -0.981 1.157 -1.087
H14 -3.062 -2.374 -2.251
O15 3.752 -0.929 1.070
C16 2.804 -0.451 0.527
H17 0.105 -2.889 -0.651
H18 -1.555 -2.023 1.710
C19 1.142 -1.086 -1.084
H20 -2.532 -0.557 1.625
Si21 -1.657 -1.159 -0.608
C22 -1.814 0.522 -1.390
C23 -3.040 -2.282 -1.164
O24 1.784 -1.297 0.116
H25 -1.808 0.454 -2.478
H26 2.776 1.253 -0.716
H27 -0.176 -2.195 -2.267
O28 1.536 -0.310 -1.910
H29 1.735 2.154 2.614
N30 1.240 1.439 0.673
H31 3.353 1.535 0.943
H32 1.628 3.529 0.517
H33 0.037 1.696 2.361

Bonds of each atom but hydrogen, with their lengths:
C1: H6 1.088, H18 1.091, H20 1.091, Si21 1.862
C3: C16 1.513, H26 1.088, N30 1.450, H31 1.098
C4: H7 1.091, H29 1.099, N30 1.454, H33 1.089
C5: H17 1.090, C19 1.483, Si21 1.899, H27 1.090
C10: H11 1.089, H12 1.089, N30 1.453, H32 1.100
O15: C16 1.192
C16: C3 1.513, O15 1.192, O24 1.387
C19: C5 1.483, O24 1.377, O28 1.200
Si21: C1 1.862, C5 1.899, C22 1.861, C23 1.866
C22: H8 1.092, H13 1.090, Si21 1.861, H25 1.090
C23: H2 1.091, H9 1.090, H14 1.091, Si21 1.866
O24: C16 1.387, C19 1.377
O28: C19 1.200
N30: C3 1.450, C4 1.454, C10 1.453

Double bonds: O15=C16, C19=O28

SMILES: CN(C)CC(=O)OC(=O)C[Si](C)(C)C

Atoms in the order of the SMILES: C4, N30, C10, C3, C16, O15, O24, C19, O28, C5, Si21, C23, C1, C22